# Electron affinities of radicals (computed, isolated molecules, 298.15 K, machine-learned potential, ±2 kJ/mol)

| radical | anion | electron affinity (kJ/mol) |
| --- | --- | --- |
| CSc1coc(C[O])n1 | CSc1coc(C[O-])n1 | 231.5 |
| CSc1coc([S])n1 | CSc1coc([S-])n1 | 270.7 |